**Computed conformers (isolated molecules, atoms numbered as in the SMILES, hydrogens last, ±0.4 kJ/mol)**

C/C(O)=C\N(C)C:

| conformer | shape | relative energy (kJ/mol) |
| --- | --- | --- |
| 1 | C1-C2-O3-H11 0°; C2-C4-N5-C6 -116° | 0.00 |
| 2 | C1-C2-O3-H11 -36°; C2-C4-N5-C6 3° | 15.30 |

C/C(O)=C/[SiH3]:

| conformer | shape | relative energy (kJ/mol) |
| --- | --- | --- |
| 1 | C1-C2-O3-H9 180° | 0.00 |
| 2 | C1-C2-O3-H9 -1° | 8.30 |

C/C(O)=C\[SiH3]:

| conformer | shape | relative energy (kJ/mol) |
| --- | --- | --- |
| 1 | C1-C2-O3-H9 180° | 0.00 |
| 2 | C1-C2-O3-H9 0° | 7.92 |